# Bonds broken and formed, computed (isolated molecules, 298.15 K, bond dissociation enthalpies in kJ/mol, ±1.9 kJ/mol)

O=C1NCC1CO + methane, C -> ethanol, CCO + O=C1CCN1: ΔH 23.9 kJ/mol
  broken: C-C in O=C1NCC1CO 372.8, C-H in methane, C 438.0
  formed: C-C in ethanol, CCO 363.9, C-H in O=C1CCN1 423.0